Bond lengths and angles, calculated (gas phase, atoms numbered as in the SMILES, hydrogens last)

CCc1cc(OC(=O)c2nccnn2)c(C)[nH]1

bond,length (Å)
C1-C2,1.528
C2-C3,1.491
C3:C4,1.374
C4:C5,1.422
C5-O6,1.387
O6-C7,1.335
C7=O8,1.198
C7-C9,1.510
C9:N10,1.339
N10:C11,1.320
C11:C12,1.395
C12:N13,1.326
N13:N14,1.333
C5:C15,1.370
C15-C16,1.486
C15:N17,1.373
N17:C3,1.373
N14:C9,1.331

angle,value (degrees)
C1-C2-C3,113.3
C2-C3-C4,130.5
C2-C3-N17,121.8
C4-C3-N17,107.7
C3-C4-C5,106.0
C4-C5-O6,130.3
C4-C5-C15,109.8
O6-C5-C15,119.7
C5-O6-C7,119.7
O6-C7-O8,127.0
O6-C7-C9,110.2
O8-C7-C9,122.9
C7-C9-N10,115.8
C7-C9-N14,117.1

CN(C)/C(O)=C/C(=O)CC(C)(C)C

bond,length (Å)
C1-N2,1.451
N2-C3,1.447
N2-C4,1.344
C4-O5,1.311
C4=C6,1.399
C6-C7,1.411
C7=O8,1.263
C7-C9,1.507
C9-C10,1.544
C10-C11,1.527
C10-C12,1.528
C10-C13,1.527

angle,value (degrees)
C1-N2-C3,117.4
C1-N2-C4,121.1
C3-N2-C4,120.0
N2-C4-O5,116.1
N2-C4-C6,123.9
O5-C4-C6,119.9
C4-C6-C7,118.6
C6-C7-O8,122.4
C6-C7-C9,119.1
O8-C7-C9,118.5
C7-C9-C10,114.6
C9-C10-C11,110.4
C9-C10-C12,107.4
C9-C10-C13,111.1